**Calculated geometry and vibrations (gas phase, Å, at the energy minimum)**

CC(C)c1cc[nH]c(=O)c1, C8H11NO

Vibrational wavenumbers, cm⁻¹: 46, 120, 172, 200, 229, 257, 285, 304, 428, 443, 472, 556, 584, 642, 716, 737, 752, 782, 867, 888, 935, 942, 949, 977, 1005, 1062, 1122, 1137, 1172, 1218, 1228, 1270, 1347, 1352, 1375, 1404, 1423, 1447, 1494, 1498, 1506, 1510, 1522, 1586, 1676, 1751, 3035, 3037, 3047, 3109, 3114, 3120, 3122, 3202, 3213, 3231, 3619
Zero-point energy: 468 kJ/mol
Entropy at 298.15 K (vibrations below 60 cm^-1 counted as 60): 397.9 J/(mol K)
Rotational constants (GHz): 2.670, 0.847, 0.746

21
CC(C)c1cc[nH]c(=O)c1 C8H11NO
C -0.1858 -0.6353 2.2482
C 0.7915 -0.2965 1.1243
C 1.6172 -1.5213 0.7335
C 0.0698 0.2725 -0.0716
C -0.9090 -0.5212 -0.7534
C -1.5447 0.0035 -1.8270
N -1.2613 1.2660 -2.2548
C -0.3284 2.1142 -1.6625
O -0.1377 3.2324 -2.1166
C 0.3376 1.5315 -0.5161
H 0.3554 -0.9932 3.1237
H -0.8768 -1.4207 1.9406
H -0.7714 0.2360 2.5376
H 1.4735 0.4767 1.4838
H 2.3123 -1.2862 -0.0712
H 2.1884 -1.8798 1.5893
H 0.9724 -2.3342 0.3983
H -1.1469 -1.5221 -0.4303
H -2.2922 -0.5318 -2.3920
H -1.7332 1.6512 -3.0567
H 1.0695 2.1583 -0.0269

CP(C)c1cc[nH]c(=O)c1, C7H10NOP

Vibrational wavenumbers, cm⁻¹: 46, 109, 156, 170, 200, 230, 252, 267, 306, 371, 424, 479, 556, 601, 679, 696, 704, 734, 748, 773, 830, 871, 883, 896, 924, 948, 968, 1007, 1083, 1123, 1222, 1278, 1314, 1332, 1334, 1431, 1467, 1469, 1478, 1483, 1498, 1561, 1663, 1745, 3031, 3033, 3121, 3122, 3132, 3133, 3207, 3217, 3225, 3617
Zero-point energy: 420 kJ/mol
Entropy at 298.15 K (vibrations below 60 cm^-1 counted as 60): 416.3 J/(mol K)
Rotational constants (GHz): 2.160, 0.755, 0.600

20
CP(C)c1cc[nH]c(=O)c1 C7H10NOP
C 1.5737 1.6441 1.3373
P 1.2811 -0.1617 1.2672
C -0.0553 -0.2977 2.5251
C 0.2587 -0.3143 -0.2383
C -0.3768 -1.5814 -0.4641
C -1.1023 -1.7597 -1.5919
N -1.2231 -0.7556 -2.5066
C -0.6371 0.5013 -2.3874
O -0.7981 1.3426 -3.2582
C 0.1319 0.6744 -1.1694
H 0.6544 2.2181 1.2179
H 2.2896 1.9421 0.5731
H 2.0109 1.8725 2.3088
H 0.3784 -0.1366 3.5115
H -0.8467 0.4323 2.3551
H -0.4823 -1.2987 2.5065
H -0.2762 -2.3914 0.2418
H -1.6103 -2.6817 -1.8294
H -1.7632 -0.8923 -3.3456
H 0.5927 1.6437 -1.0534

NCc1cc[nH]c(=O)c1, C6H8N2O

Vibrational wavenumbers, cm⁻¹: 78, 166, 177, 195, 317, 393, 415, 482, 551, 563, 569, 687, 751, 751, 767, 853, 864, 926, 946, 949, 1011, 1104, 1127, 1178, 1188, 1220, 1269, 1322, 1392, 1394, 1447, 1479, 1510, 1595, 1670, 1680, 1752, 3037, 3075, 3209, 3214, 3227, 3513, 3600, 3618
Zero-point energy: 366 kJ/mol
Entropy at 298.15 K (vibrations below 60 cm^-1 counted as 60): 368.5 J/(mol K)
Rotational constants (GHz): 2.924, 1.241, 0.880

17
NCc1cc[nH]c(=O)c1 C6H8N2O
N 0.2328 2.7362 -0.6081
C 0.9108 1.4728 -0.8074
C 0.2919 0.2258 -0.2151
C 0.9728 -1.0157 -0.4309
C 0.4434 -2.1494 0.0829
N -0.7177 -2.1104 0.7963
C -1.4478 -0.9543 1.0624
O -2.4780 -1.0137 1.7159
C -0.8642 0.2465 0.4991
H -0.6956 2.7164 -1.0074
H 0.1313 2.9426 0.3760
H 1.0252 1.3108 -1.8813
H 1.9251 1.5617 -0.4124
H 1.8927 -1.0535 -0.9942
H 0.8942 -3.1223 -0.0370
H -1.1098 -2.9551 1.1796
H -1.4072 1.1614 0.6816

Nc1cc[nH]c(=O)c1, C5H6N2O

Vibrational wavenumbers, cm⁻¹: 170, 201, 338, 368, 420, 481, 507, 530, 560, 625, 702, 740, 761, 773, 844, 938, 947, 1002, 1104, 1131, 1217, 1269, 1283, 1383, 1456, 1526, 1597, 1661, 1692, 1745, 3206, 3214, 3231, 3587, 3627, 3698
Zero-point energy: 290 kJ/mol
Entropy at 298.15 K (vibrations below 60 cm^-1 counted as 60): 336.4 J/(mol K)
Rotational constants (GHz): 3.928, 1.882, 1.274

14
Nc1cc[nH]c(=O)c1 C5H6N2O
N -1.6555 -0.6091 -1.4742
C -0.6684 -0.2612 -0.5757
C 0.3183 0.6881 -0.9973
C 1.2577 1.0789 -0.1062
N 1.2678 0.5878 1.1601
C 0.3454 -0.3397 1.6582
O 0.4423 -0.7228 2.8161
C -0.6451 -0.7511 0.7022
H -2.1789 -1.4385 -1.2559
H -1.4173 -0.5294 -2.4467
H 0.3100 1.0935 -1.9966
H 2.0322 1.7895 -0.3496
H 1.9684 0.8817 1.8203
H -1.3769 -1.4676 1.0453

O=c1cc(B(O)O)cc[nH]1, C5H6BNO3

Vibrational wavenumbers, cm⁻¹: 18, 128, 154, 167, 314, 377, 389, 488, 490, 513, 529, 561, 611, 680, 719, 726, 752, 801, 887, 888, 958, 993, 1008, 1036, 1100, 1121, 1222, 1281, 1319, 1389, 1422, 1451, 1511, 1570, 1668, 1750, 3178, 3218, 3240, 3614, 3857, 3892
Zero-point energy: 311 kJ/mol
Entropy at 298.15 K (vibrations below 60 cm^-1 counted as 60): 385.7 J/(mol K)
Rotational constants (GHz): 2.693, 0.886, 0.667

16
O=c1cc(B(O)O)cc[nH]1 C5H6BNO3
O -2.7782 1.5747 0.6291
C -1.8282 0.8069 0.6028
C -0.6807 0.9028 -0.2811
C 0.3512 0.0091 -0.2591
B 1.5812 0.1459 -1.2316
O 1.7367 1.1563 -2.1309
O 2.5438 -0.8099 -1.1601
C 0.3100 -1.0780 0.6750
C -0.7486 -1.1884 1.5111
N -1.7669 -0.2794 1.4667
H -0.7138 1.7452 -0.9600
H 1.0295 1.8010 -2.1246
H 3.2544 -0.6496 -1.7849
H 1.1118 -1.7969 0.7124
H -0.8503 -1.9750 2.2426
H -2.5519 -0.3647 2.0926

O=c1cc(C(F)(F)F)cc[nH]1, C6H4F3NO

Vibrational wavenumbers, cm⁻¹: 30, 123, 165, 175, 310, 311, 376, 436, 480, 533, 555, 591, 661, 667, 718, 753, 768, 779, 892, 908, 951, 1008, 1068, 1119, 1186, 1220, 1228, 1268, 1307, 1376, 1454, 1519, 1600, 1686, 1762, 3226, 3238, 3247, 3614
Zero-point energy: 259 kJ/mol
Entropy at 298.15 K (vibrations below 60 cm^-1 counted as 60): 389.8 J/(mol K)
Rotational constants (GHz): 2.221, 0.745, 0.618

15
O=c1cc(C(F)(F)F)cc[nH]1 C6H4F3NO
O 2.3502 0.6897 1.8886
C 1.4519 0.2343 1.2034
C 0.5813 1.0007 0.3267
C -0.3872 0.3916 -0.3999
C -1.2829 1.1886 -1.3070
F -1.0108 2.4904 -1.2861
F -2.5667 1.0374 -0.9599
F -1.1696 0.7713 -2.5735
C -0.6013 -1.0185 -0.3417
C 0.2004 -1.7400 0.4748
N 1.1750 -1.1308 1.2083
H 0.7470 2.0653 0.2865
H -1.3733 -1.4945 -0.9225
H 0.1166 -2.8090 0.5903
H 1.7694 -1.6764 1.8119